Calculated positions (Å), relaxed molecules. Atoms in no particular order

atom x y z
O1 -1.673 -0.068 1.575
H2 -0.150 1.200 -0.208
H3 0.131 0.356 -2.420
H4 -3.519 0.821 0.973
C5 1.815 0.693 1.155
N6 -0.485 0.299 -0.536
C7 -2.447 0.926 0.883
H8 -2.177 -0.918 -0.294
H9 2.223 -1.331 0.800
N10 2.090 1.805 1.311
H11 0.724 -0.990 1.701
H12 0.110 -1.681 -0.528
H13 -2.059 1.934 0.963
C14 1.362 -0.670 0.880
C15 -1.679 -0.060 0.141
C16 1.526 -0.588 -1.637
C17 0.576 -0.697 -0.438
O18 1.005 0.032 -2.697
O19 2.625 -1.065 -1.631

Bonds of each atom but hydrogen, with their lengths:
O1: C7 1.437, C15 1.434
C5: N10 1.156, C14 1.462
N6: H2 1.016, C15 1.419, C17 1.459
C7: O1 1.437, H4 1.081, H13 1.083, C15 1.453
N10: C5 1.156
C14: C5 1.462, H9 1.088, H11 1.088, C17 1.535
C15: O1 1.434, N6 1.419, C7 1.453, H8 1.083
C16: C17 1.534, O18 1.334, O19 1.198
C17: N6 1.459, H12 1.092, C14 1.535, C16 1.534
O18: H3 0.972, C16 1.334
O19: C16 1.198

Double bond: C16=O19
Triple bond: C5#N10

SMILES: N#CC[C@@H](N[C@@H]1CO1)C(=O)O

Atoms in the order of the SMILES: N10, C5, C14, C17, N6, C15, C7, O1, C16, O19, O18

atom x y z
C1 2.183 1.010 0.025
H2 -1.266 0.916 0.455
C3 0.049 0.223 -1.068
H4 2.901 0.324 -0.435
C5 -2.959 -1.027 -0.056
H6 0.038 -0.448 2.344
C7 1.076 1.348 -0.967
H8 2.313 0.301 2.124
H9 1.496 1.561 -1.949
C10 -1.561 -1.149 0.343
H11 0.551 2.246 -0.627
H12 -3.495 -1.898 -0.409
H13 -0.708 0.480 -1.811
H14 -3.325 -0.068 -0.404
H15 2.747 1.911 0.270
S16 0.772 -1.308 -1.750
H17 1.496 -1.634 -0.672
C18 1.639 0.397 1.281
C19 -0.634 0.035 0.291
O20 -2.596 -1.062 1.329
H21 -1.098 -2.126 0.281
C22 0.379 -0.031 1.404

Bonds of each atom but hydrogen, with their lengths:
C1: H4 1.094, C7 1.524, H15 1.091, C18 1.500
C3: C7 1.527, H13 1.091, S16 1.825, C19 1.533
C5: C10 1.459, H12 1.082, H14 1.084, O20 1.432
C7: C1 1.524, C3 1.527, H9 1.089, H11 1.094
C10: C5 1.459, C19 1.505, O20 1.432, H21 1.083
S16: C3 1.825, H17 1.339
C18: C1 1.500, H8 1.084, C22 1.336
C19: H2 1.097, C3 1.533, C10 1.505, C22 1.506
O20: C5 1.432, C10 1.432
C22: H6 1.083, C18 1.336, C19 1.506

Double bond: C18=C22

SMILES: S[C@@H]1CCC=C[C@@H]1[C@@H]1CO1

Atoms in the order of the SMILES: S16, C3, C7, C1, C18, C22, C19, C10, C5, O20